Geometry (calculated, gas phase, Å, at the energy minimum)

25
C8H16Si
H 0.570 1.371 1.980
C 0.357 0.628 1.216
H -3.048 0.384 1.524
Si 1.404 -0.128 -3.406
C -0.948 -0.126 1.375
H -1.874 -1.359 2.895
H 2.870 -0.459 -0.596
C 1.226 0.450 0.254
C -2.093 0.889 1.368
H -0.760 -0.149 3.540
H -1.187 -0.638 -0.719
C -0.924 -0.851 2.722
H 1.456 0.558 -4.714
H 2.244 -1.341 -3.471
H -0.334 -1.858 0.226
C -1.148 -1.134 0.251
C 2.025 1.002 -2.041
H -2.084 -1.674 0.398
C 2.083 0.278 -0.722
H 0.011 -0.529 -3.128
H -2.134 1.418 0.416
H -0.127 -1.594 2.746
H 3.017 1.370 -2.312
H -1.966 1.626 2.163
H 1.364 1.866 -1.968

Structure: CC(C)(C)C=C=CC[SiH3]

39
C13H18ClFN2O3S
H 1.339 -3.493 0.072
H -0.722 -2.396 -0.482
C -0.592 2.328 -0.770
C 1.909 -1.038 0.879
F -1.489 -2.387 1.363
N -0.108 0.038 -0.080
O 0.250 1.723 1.387
H 3.283 -2.712 1.282
C -0.854 3.112 -3.386
C -2.712 3.382 -1.702
N 3.135 -1.568 3.012
H 0.661 -2.500 2.857
H 0.070 -4.746 2.592
O 4.225 -2.000 3.347
H -2.419 2.616 0.293
H -3.796 3.397 -1.586
C 0.352 -0.982 0.823
C 0.635 -3.385 0.889
C -2.355 3.078 -3.152
H 0.050 -0.672 1.826
C 0.872 -4.431 1.941
S 0.044 1.879 -2.413
H -0.450 4.098 -3.147
C 2.495 -2.169 1.793
H -2.827 3.811 -3.809
C 1.324 -3.017 2.173
H 2.243 -0.061 1.218
H -0.604 2.892 -4.422
C -2.122 2.370 -0.728
H 1.570 -5.205 1.660
O 2.491 -0.714 3.603
H -2.740 2.094 -3.429
C -0.371 -2.333 0.549
H -2.507 1.372 -0.953
H -0.223 -0.184 -1.057
H -0.188 3.301 -0.492
C -0.084 1.352 0.277
H -2.353 4.383 -1.445
Cl 2.568 -1.234 -0.781

Structure: O=C(N[C@H]1[C@H](F)[C@@H]2C[C@H]2[C@H]([N+](=O)[O-])[C@H]1Cl)[C@@H]1CCCCS1

34
C13H17NO2Si
C -1.617 1.045 0.899
H -1.086 1.605 -2.383
C 1.473 1.803 -0.183
H 0.764 0.844 -3.854
H -2.601 -2.460 2.412
C 2.516 1.383 -0.996
H 0.338 -2.334 3.382
H 1.682 2.103 0.836
C 0.648 -2.397 2.338
C 3.326 0.592 -3.168
H 3.527 1.339 -0.620
H -0.766 -1.272 -1.245
Si -0.612 -1.616 1.206
O -2.797 0.837 0.690
C -0.080 1.524 -2.000
N 4.191 0.235 -3.850
C -0.789 0.189 1.790
C 2.254 1.028 -2.321
H -2.221 -3.477 1.022
H 0.141 -2.729 -0.848
C -0.978 2.272 0.225
O -1.959 2.963 -0.489
H -2.781 2.473 -0.328
H 0.909 -1.146 -0.705
C -2.269 -2.445 1.374
C 0.954 1.108 -2.824
H -1.304 0.124 2.752
H 0.780 -3.453 2.094
C 0.169 1.863 -0.671
H 1.621 -1.912 2.245
C -0.027 -1.689 -0.560
H -3.023 -1.918 0.790
H 0.197 0.622 1.956
H -0.581 2.897 1.034

Structure: C[Si](C)(C)CC(=O)[C@H](O)c1ccc(C#N)cc1

20
C8H10N2
N -0.522 -2.367 0.007
H -1.224 -3.061 0.233
C -1.148 -1.036 -0.106
H -1.861 1.539 -0.245
C -0.883 1.417 0.201
H 1.660 3.243 1.496
H -1.580 -2.225 -1.897
H 0.973 -0.820 -1.594
H 1.298 -1.014 1.067
C 1.098 2.376 1.180
C -0.162 2.531 0.608
C -0.771 -1.788 -1.326
N 0.319 -1.371 -2.134
H 0.818 -2.170 -2.500
H 2.601 0.974 1.793
C -0.356 0.134 0.361
C 0.903 -0.016 0.937
H -0.580 3.519 0.479
C 1.626 1.101 1.343
H -2.210 -0.966 0.096

Structure: N[C@H]1N[C@H]1c1ccccc1

23
C8H11NO3
H -0.334 -2.191 1.476
H 1.494 -1.206 2.943
C 0.158 -1.032 -0.994
H -0.094 2.420 -3.411
C 0.501 -0.761 2.894
H 0.091 -0.208 -2.979
O -1.277 1.267 -0.732
H 0.794 -1.874 -1.276
H -0.880 3.351 -2.104
H 0.636 0.317 2.970
O -1.163 -1.520 -1.018
H 1.438 0.381 -2.011
H 0.853 2.956 -2.034
C -0.181 -1.116 1.579
C -0.133 2.600 -2.338
C 0.620 -0.619 0.404
O 1.619 0.054 0.539
C -0.428 1.327 -1.602
N -0.913 -1.598 4.931
H -1.175 -0.670 1.524
C -0.281 -1.223 4.039
C 0.384 0.108 -1.975
H -1.730 -0.765 -0.827

Structure: CC(=O)C[C@H](O)C(=O)CCC#N

19
C5H10ClNO2
C -0.480 -0.332 -1.152
O -0.678 2.281 -0.760
H -0.042 -0.291 3.297
C 0.217 0.384 -0.033
H -0.659 3.192 -0.459
H -0.473 -1.400 -0.942
C 0.147 -0.062 -2.509
H 0.164 0.999 -2.731
H -0.380 -0.597 -3.292
Cl 1.845 -0.626 -2.567
H 1.843 -0.925 0.380
H -1.097 -1.693 3.004
H 1.518 0.283 1.649
C 1.062 -0.402 0.930
C -0.586 -0.858 2.536
H -1.517 0.005 -1.199
N 0.133 1.639 0.194
H -1.322 -0.196 2.072
O 0.306 -1.402 1.583

Structure: COC/C(CCCl)=N/O